Distorted molecules, computed positions (Å), displacements from the relaxed shape (Å), forces (eV/Å, ±0.009) and work on the way back, half of force times distance (eV). Atoms in the order of the SMILES, hydrogens last

## COc1ccc(C[C@H](C=O)CF)cc1

atom  x (Å)   y (Å)   z (Å)   dx (Å)  dy (Å)  dz (Å)  Fx (eV/Å)  Fy (eV/Å)  Fz (eV/Å)  work (eV)
C1    -4.354  -0.958  1.173   0.000   0.000   0.000   -1.565     -1.044     0.116      0.000
O2    -3.606  0.091   1.600   -0.116  -0.011  0.069   4.599      1.662      -1.661     0.333
C3    -2.328  0.210   0.834   0.000   0.000   0.000   -1.852     0.123      1.372      0.000
C4    -1.928  -0.660  -0.174  0.000   0.000   0.000   -0.387     -0.041     0.232      0.000
C5    -0.711  -0.446  -0.824  0.000   0.000   0.000   -0.005     0.032      0.027      0.000
C6    0.116   0.619   -0.491  0.000   0.000   0.000   -0.020     0.013      0.041      0.000
C7    1.445   0.819   -1.165  0.000   0.000   0.000   0.008      0.021      0.000      0.000
C8    2.608   0.313   -0.313  0.000   0.000   0.000   -0.008     0.003      0.017      0.000
C9    3.952   0.661   -0.915  0.000   0.000   0.000   0.006      0.017      -0.024     0.000
O10   4.106   1.390   -1.861  0.000   0.000   0.000   -0.009     -0.020     0.029      0.000
C11   2.548   -1.174  -0.032  0.000   0.000   0.000   -0.036     -0.003     -0.026     0.000
F12   2.603   -1.872  -1.233  0.000   0.000   0.000   -0.005     0.004      0.005      0.000
C13   -0.308  1.483   0.524   0.000   0.000   0.000   0.073      0.010      -0.030     0.000
C14   -1.509  1.287   1.181   0.000   0.000   0.000   -0.452     -0.127     0.183      0.000
H15   -3.882  -1.927  1.341   0.000   0.000   0.000   0.062      -0.092     -0.001     0.000
H16   -4.661  -0.880  0.129   0.000   0.000   0.000   -0.007     0.013      -0.086     0.000
H17   -5.224  -0.864  1.815   0.000   0.000   0.000   -0.423     -0.528     -0.184     0.000
H18   -2.543  -1.498  -0.466  0.000   0.000   0.000   0.007      0.010      0.002      0.000
H19   -0.406  -1.129  -1.606  0.000   0.000   0.000   -0.011     -0.017     -0.004     0.000
H20   1.465   0.299   -2.122  0.000   0.000   0.000   -0.002     -0.009     -0.017     0.000
H21   1.612   1.874   -1.379  0.000   0.000   0.000   -0.010     -0.010     0.007      0.000
H22   2.586   0.802   0.671   0.000   0.000   0.000   0.004      -0.002     -0.004     0.000
H23   4.823   0.199   -0.412  0.000   0.000   0.000   -0.005     0.004      -0.003     0.000
H24   1.617   -1.441  0.464   0.000   0.000   0.000   0.017      0.004      0.005      0.000
H25   3.393   -1.499  0.573   0.000   0.000   0.000   0.019      -0.009     0.015      0.000
H26   0.311   2.330   0.797   0.000   0.000   0.000   -0.022     -0.017     -0.002     0.000
H27   -1.841  1.959   1.960   0.000   0.000   0.000   0.024      0.002      -0.011     0.000

Sum of the work: 0.333 eV. Energy above the relaxed shape: 0.368 eV

## C[S@](=O)CO[SiH2]CN

atom  x (Å)   y (Å)   z (Å)   dx (Å)  dy (Å)  dz (Å)  Fx (eV/Å)  Fy (eV/Å)  Fz (eV/Å)  work (eV)
C1    1.189   1.732   -1.554  -0.005  -0.021  -0.024  1.069      1.651      1.387      0.037
S2    0.246   2.182   -0.065  0.015   0.024   0.010   -0.208     -0.935     -0.122     0.013
O3    0.848   1.397   1.061   0.003   -0.011  0.007   -0.012     0.320      -0.287     0.003
C4    -1.267  1.220   -0.543  -0.008  -0.007  0.019   0.347      0.901      -1.539     0.019
O5    -0.957  -0.079  -0.895  0.015   0.010   -0.004  -0.270     -0.884     0.717      0.008
Si6   -1.277  -1.435  0.091   -0.010  -0.036  0.008   0.084      1.578      -0.502     0.031
C7    -0.018  -1.674  1.406   -0.010  -0.018  -0.024  0.925      0.349      0.747      0.017
N8    1.378   -1.592  0.861   0.037   -0.025  0.011   -2.310     1.841      -1.495     0.074
H9    2.195   2.195   -1.317  0.018   0.005   0.063   -1.058     -0.630     -0.647     0.031
H10   0.717   2.186   -2.412  -0.003  -0.001  -0.003  0.018      0.104      -0.285     0.000
H11   1.236   0.673   -1.599  -0.020  0.003   0.012   0.065      -0.873     -0.125     0.003
H12   -1.916  1.325   0.314   0.018   0.007   0.021   -0.400     -0.051     0.211      0.002
H13   -1.669  1.760   -1.461  0.016   0.008   -0.041  0.220      -0.483     1.192      0.025
H14   -2.621  -1.194  0.682   -0.010  0.008   0.001   0.127      -0.121     -0.033     0.001
H15   -1.260  -2.535  -0.836  0.006   0.001   0.012   -0.072     -0.457     -0.398     0.003
H16   -0.188  -2.679  1.783   -0.012  -0.006  -0.014  0.016      -0.308     0.045      -0.001
H17   -0.202  -1.008  2.283   -0.029  -0.028  0.008   0.162      -0.236     -0.551     0.001
H18   1.583   -0.579  0.759   0.011   0.003   -0.023  -0.084     -0.974     0.190      0.004
H19   2.013   -1.978  1.479   -0.003  -0.002  -0.003  1.380      -0.792     1.495      0.004

Sum of the work: 0.274 eV. Energy above the relaxed shape: 0.272 eV

## COOc1ccc(C(=O)OC)cc1

atom  x (Å)   y (Å)   z (Å)   dx (Å)  dy (Å)  dz (Å)  Fx (eV/Å)  Fy (eV/Å)  Fz (eV/Å)  work (eV)
C1    0.583   2.195   3.780   -0.019  0.006   -0.016  1.350      -1.428     2.043      0.033
O2    -0.584  1.414   3.559   -0.071  0.057   0.036   0.914      -0.286     -0.435     0.048
O3    -1.064  1.919   2.317   0.034   0.034   0.000   -0.491     -0.580     -1.190     0.018
C4    -0.794  1.070   1.230   -0.007  -0.024  -0.012  0.848      0.171      0.599      0.009
C5    -0.066  -0.132  1.278   0.003   -0.041  -0.043  -0.382     1.146      1.439      0.055
C6    0.197   -0.844  0.125   0.024   -0.040  -0.027  -3.575     5.839      0.476      0.166
C7    -0.308  -0.345  -1.045  -0.012  -0.002  0.029   0.837      -0.208     -2.028     0.034
C8    -0.016  -1.040  -2.365  0.049   0.038   -0.025  -1.393     0.820      2.293      0.047
O9    -0.482  -0.696  -3.405  -0.021  0.020   0.016   -0.134     0.439      -1.386     0.005
O10   0.672   -2.137  -2.165  0.032   0.070   -0.008  0.626      -1.270     -0.814     0.031
C11   0.839   -2.920  -3.388  -0.039  0.031   -0.031  0.303      -1.057     1.689      0.048
C12   -0.974  0.867   -1.096  0.043   0.015   0.034   -0.298     0.036      -0.796     0.020
C13   -1.209  1.609   0.015   0.055   0.035   -0.007  -0.399     -0.360     1.601      0.023
H14   0.288   3.199   3.916   0.001   -0.025  -0.005  -0.255     1.196      0.214      0.016
H15   0.993   1.781   4.795   -0.014  -0.025  0.064   -0.609     0.765      -1.916     0.067
H16   1.376   2.170   2.996   0.027   0.058   -0.009  -0.796     -0.540     0.380      0.028
H17   0.286   -0.429  2.256   0.007   0.023   -0.017  0.013      -0.270     -0.093     0.002
H18   0.649   -1.676  0.155   -0.079  0.053   -0.041  3.450      -5.967     0.213      0.299
H19   -0.144  -3.237  -3.774  -0.080  -0.009  0.048   0.608      0.681      -0.253     0.033
H20   1.531   -2.380  -4.014  0.072   -0.021  0.044   -0.403     0.046      -0.695     0.030
H21   1.343   -3.825  -3.014  -0.086  0.006   0.034   -0.144     0.356      -0.275     -0.003
H22   -1.347  1.232   -2.024  0.029   0.033   0.064   -0.030     0.002      -0.673     0.022
H23   -1.812  2.491   0.066   0.008   -0.009  0.068   -0.040     0.468      -0.392     0.016

Sum of the work: 1.049 eV. Energy above the relaxed shape: 1.009 eV

## C=CCCO[SiH2]C1CC1

atom  x (Å)   y (Å)   z (Å)   dx (Å)  dy (Å)  dz (Å)  Fx (eV/Å)  Fy (eV/Å)  Fz (eV/Å)  work (eV)
C1    -2.128  2.451   -2.151  -0.071  -0.028  -0.021  2.993      1.389      1.899      0.146
C2    -1.860  2.017   -0.901  0.023   0.019   -0.001  -2.582     -1.555     -0.955     0.044
C3    -0.790  2.447   0.019   0.014   0.002   -0.014  -0.031     0.902      0.139      0.000
C4    0.101   1.309   0.446   0.000   0.009   -0.006  -0.258     -0.721     -0.026     0.003
O5    -0.662  0.340   1.177   0.003   -0.007  0.001   0.386      -0.279     -0.016     -0.002
Si6   -0.011  -1.129  1.624   0.033   -0.020  0.019   -1.814     0.222      -0.892     0.041
C7    0.526   -2.104  0.157   -0.011  -0.011  -0.006  1.817      -0.373     0.246      0.009
C8    1.991   -1.897  -0.353  0.037   -0.001  -0.010  -1.951     -1.737     -0.050     0.035
C9    1.618   -3.191  0.394   0.009   -0.051  -0.009  -0.370     3.599      -0.224     0.092
H10   -1.429  3.231   -2.504  -0.013  -0.023  0.023   -0.650     -0.379     -0.312     -0.005
H11   -2.870  2.086   -2.779  -0.023  -0.026  -0.008  -1.188     -0.554     -0.756     -0.024
H12   -2.588  1.228   -0.546  -0.046  0.007   -0.016  1.115      0.818      0.005      0.023
H13   -1.243  2.873   0.928   0.002   0.004   -0.010  0.112      -0.075     -0.205     -0.001
H14   -0.202  3.255   -0.461  -0.004  0.035   -0.021  -0.090     -0.466     0.269      0.011
H15   0.565   0.849   -0.425  0.023   0.017   0.008   -0.022     -0.136     -0.171     0.002
H16   0.886   1.655   1.084   -0.027  -0.019  0.001   0.597      0.448      0.431      0.012
H17   1.126   -0.973  2.478   -0.019  -0.041  0.002   0.822      0.133      0.578      0.010
H18   -1.149  -1.800  2.337   -0.023  -0.019  -0.005  0.446      0.205      -0.139     0.007
H19   -0.183  -2.377  -0.594  0.005   -0.025  0.005   -0.322     0.015      -0.368     0.002
H20   2.136   -1.929  -1.431  0.022   0.042   -0.023  0.023      -0.072     0.355      0.005
H21   2.567   -1.202  0.182   -0.004  -0.037  0.024   0.729      0.793      0.501      0.010
H22   1.540   -4.050  -0.164  0.008   0.012   -0.012  -0.115     -1.780     -0.926     0.006
H23   1.977   -3.235  1.391   -0.019  0.013   -0.015  0.357      -0.397     0.617      0.011

Sum of the work: 0.436 eV. Energy above the relaxed shape: 0.434 eV